Bonds broken and formed, calculated (gas phase, 298.15 K, bond dissociation enthalpies in kJ/mol, machine-learned potential, ±2 kJ/mol)

N#CCCCC(Br)C#N + water (O) → N#CO + N#CCCCCBr
Broken: C-C in N#CCCCC(Br)C#N 472.2, O-H in water (O) 496.4
Formed: C-O in N#CO 491.9, C-H in N#CCCCCBr 411.9
ΔH = 968.6 - 903.8 = 64.8 kJ/mol

SC1CN(C2CC2)CCO1 + bromine (BrBr) → bromocyclopropane (BrC1CC1) + SC1CN(Br)CCO1
Broken: C-N in SC1CN(C2CC2)CCO1 384.1, Br-Br in bromine (BrBr) 192.5
Formed: C-Br in bromocyclopropane (BrC1CC1) 324.3, N-Br in SC1CN(Br)CCO1 199.7
ΔH = 576.6 - 524.0 = 52.6 kJ/mol

C#CCC(=C=O)CC(C)=O + methane (C) → ethylacetylene (C#CCC) + CC(=O)CC=C=O
Broken: C-C in C#CCC(=C=O)CC(C)=O 329.1, C-H in methane (C) 438.0
Formed: C-C in ethylacetylene (C#CCC) 330.1, C-H in CC(=O)CC=C=O 432.1
ΔH = 767.1 - 762.2 = 4.9 kJ/mol

O=[N+]([O-])N1CCC(Cc2ccccc2)CC1 + hydrogen ([H][H]) → O=[NH+][O-] + c1ccc(CC2CCNCC2)cc1
Broken: N-N in O=[N+]([O-])N1CCC(Cc2ccccc2)CC1 197.5, H-H in hydrogen ([H][H]) 435.4
Formed: N-H in O=[NH+][O-] 294.5, N-H in c1ccc(CC2CCNCC2)cc1 398.6
ΔH = 632.9 - 693.1 = -60.2 kJ/mol